## Calculated bond strengths (isolated molecules, 298.15 K, ±2 kJ/mol)

### NCCCC[N+](=O)[O-]

bond,radicals formed,bond dissociation enthalpy (kJ/mol)
C-N,[CH2]CCCN + O=[N+][O-],265
C-C,[CH2]N + [CH2]CC[N+](=O)[O-],349
C-N,[NH2] + [CH2]CCC[N+](=O)[O-],361
C-H,N[CH]CCC[N+](=O)[O-] + [H],381
C-C,[CH2]CCN + [CH2][N+](=O)[O-],384
C-C,[CH2]CN + [CH2]C[N+](=O)[O-],384
C-H,NCCC[CH][N+](=O)[O-] + [H],402
C-H,NC[CH]CC[N+](=O)[O-] + [H],415
C-H,NCC[CH]C[N+](=O)[O-] + [H],416
N-H,[NH]CCCC[N+](=O)[O-] + [H],417

### C=CC(C#CC)NC=CN

bond,radicals formed,bond dissociation enthalpy (kJ/mol)
C-N,C=C[CH]C#CC + [NH]C=CN,154
C-H,C=C[C](C#CC)NC=CN + [H],294
N-H,C=CC(C#CC)[N]C=CN + [H],313
N-H,C=CC(C#CC)NC=C[NH] + [H],323
C-C,[CH]=C + CC#C[CH]NC=CN,340
C-H,[CH2]C#CC(C=C)NC=CN + [H],381
C-N,C=CC([NH])C#CC + [CH]=CN,416
C-C,C=C[CH]NC=CN + [C]#CC,417
C-N,[CH]=CNC(C#CC)C=C + [NH2],426
C-H,C=CC(C#CC)N[C]=CN + [H],446
C-H,C=CC(C#CC)NC=[C]N + [H],448
C-H,C=[C]C(C#CC)NC=CN + [H],461
C-H,[CH]=CC(C#CC)NC=CN + [H],469
C-C,[C]#CC(C=C)NC=CN + [CH3],521

### CP(C)C1CC1C=CCc1ccccc1

bond,radicals formed,bond dissociation enthalpy (kJ/mol)
C-P,[CH3] + C[P]C1CC1C=CCc1ccccc1,317
C-H,CP(C)C1CC1C=C[CH]c1ccccc1 + [H],330
C-P,C[P]C + [CH]1CC1C=CCc1ccccc1,349
C-C,[CH2]C=CC1CC1P(C)C + [c]1ccccc1,368
C-C,[CH]=CC1CC1P(C)C + [CH2]c1ccccc1,377
C-H,CP(C)C1C[C]1C=CCc1ccccc1 + [H],398
C-H,[CH2]P(C)C1CC1C=CCc1ccccc1 + [H],413
C-H,CP(C)[C]1CC1C=CCc1ccccc1 + [H],421
C-H,CP(C)C1CC1[C]=CCc1ccccc1 + [H],452
C-H,CP(C)C1[CH]C1C=CCc1ccccc1 + [H],455
C-H,CP(C)C1CC1C=[C]Cc1ccccc1 + [H],461
C-C,CP(C)C1[CH]C1 + [CH]=CCc1ccccc1,468
C-H,CP(C)C1CC1C=CCc1c[c]ccc1 + [H],471
C-H,CP(C)C1CC1C=CCc1[c]cccc1 + [H],474
C-H,CP(C)C1CC1C=CCc1cc[c]cc1 + [H],476

### CC(F)c1ccc(C(F)(F)F)cc1

bond,radicals formed,bond dissociation enthalpy (kJ/mol)
C-C,[CH3] + F[CH]c1ccc(C(F)(F)F)cc1,336
C-H,C[C](F)c1ccc(C(F)(F)F)cc1 + [H],362
C-F,C[CH]c1ccc(C(F)(F)F)cc1 + [F],425
C-C,C[CH]F + FC(F)(F)c1cc[c]cc1,432
C-H,[CH2]C(F)c1ccc(C(F)(F)F)cc1 + [H],434
C-C,CC(F)c1cc[c]cc1 + F[C](F)F,463
C-H,CC(F)c1[c]cc(C(F)(F)F)cc1 + [H],473
C-H,CC(F)c1c[c]c(C(F)(F)F)cc1 + [H],478
C-F,CC(F)c1ccc([C](F)F)cc1 + [F],499

### Cc1nc(Cl)co1

bond,radicals formed,bond dissociation enthalpy (kJ/mol)
C-H,[CH2]c1nc(Cl)co1 + [H],378
C-Cl,Cc1n[c]co1 + [Cl],420
C-C,[CH3] + Clc1co[c]n1,480
C-H,Cc1nc(Cl)[c]o1 + [H],514

### CC(=O)c1cccnc1C1CCC1

bond,radicals formed,bond dissociation enthalpy (kJ/mol)
C-C,[CH3] + O=[C]c1cccnc1C1CCC1,345
C-H,CC(=O)c1cccnc1[C]1CCC1 + [H],368
C-C,C[C]=O + [c]1cccnc1C1CCC1,394
C-H,[CH2]C(=O)c1cccnc1C1CCC1 + [H],401
C-C,CC(=O)c1[c]nccc1 + [CH]1CCC1,404
C-H,CC(=O)c1cccnc1C1C[CH]C1 + [H],420
C-H,CC(=O)c1cccnc1C1[CH]CC1 + [H],423
C-H,CC(=O)c1cc[c]nc1C1CCC1 + [H],446
C-H,CC(=O)c1[c]ccnc1C1CCC1 + [H],462
C-H,CC(=O)c1c[c]cnc1C1CCC1 + [H],475